**Conformers (calculated, isolated molecules, atoms numbered as in the SMILES, hydrogens last, ±0.4 kJ/mol)**

**C=Cc1cc(N(C)C)ncc1C(C)C**

conformer: shape | relative energy (kJ/mol)
1: C1-C2-C3-C4 -39°; C4-C5-N6-C7 -162°; C10-C11-C12-C13 72° | 0.00
2: C1-C2-C3-C4 35°; C4-C5-N6-C7 163°; C10-C11-C12-C13 -122° | 2.64
3: C1-C2-C3-C4 36°; C4-C5-N6-C7 -163°; C10-C11-C12-C13 -121° | 2.84

**NS(=O)(=O)[C@@H]1[C@@H]2SCCC[C@@H]2CC[C@@H]1C(=O)Nc1ccnc(Cl)n1**

1: H25-N1-S2-O3 -57°; N1-S2-C5-C6 63°; C13-C14-C15-O16 -175°; C14-C15-N17-C18 -178°; C15-N17-C18-C19 -5°; hydrogen bond N1-H···O16 1.95 Å | 0.00
2: H25-N1-S2-O3 126°; N1-S2-C5-C6 72°; C13-C14-C15-O16 -42°; C14-C15-N17-C18 174°; C15-N17-C18-C19 2°; hydrogen bond N1-H···O16 2.18 Å | 12.05
3: H25-N1-S2-O3 16°; N1-S2-C5-C6 -170°; C13-C14-C15-O16 121°; C14-C15-N17-C18 -174°; C15-N17-C18-C19 -5° | 14.23
4: H25-N1-S2-O3 -150°; N1-S2-C5-C6 -37°; C13-C14-C15-O16 -58°; C14-C15-N17-C18 178°; C15-N17-C18-C19 2° | 16.16

**NS(=O)(=O)[C@@H]1[C@H]2SCCC[C@@H]2CC[C@H]1C(=O)Nc1ccnc(Cl)n1**

1: H25-N1-S2-O3 174°; N1-S2-C5-C6 -81°; C13-C14-C15-O16 76°; C14-C15-N17-C18 177°; C15-N17-C18-C19 -3°; S2 on C5 equatorial; S7 on C6 equatorial; C10 on C11 equatorial; C15 on C14 equatorial; C5 on C6 equatorial; C12 on C11 equatorial | 0.00
2: H25-N1-S2-O3 -151°; N1-S2-C5-C6 -84°; C13-C14-C15-O16 73°; C14-C15-N17-C18 177°; C15-N17-C18-C19 -4°; S2 on C5 equatorial; S7 on C6 equatorial; C10 on C11 equatorial; C15 on C14 equatorial; C5 on C6 equatorial; C12 on C11 equatorial | 3.36
3: H25-N1-S2-O3 -105°; N1-S2-C5-C6 32°; C13-C14-C15-O16 73°; C14-C15-N17-C18 -179°; C15-N17-C18-C19 -8°; S2 on C5 equatorial; S7 on C6 equatorial; C10 on C11 equatorial; C15 on C14 equatorial; C5 on C6 equatorial; C12 on C11 equatorial | 9.55
4: H25-N1-S2-O3 -21°; N1-S2-C5-C6 -86°; C13-C14-C15-O16 80°; C14-C15-N17-C18 -2°; C15-N17-C18-C19 -160°; S2 on C5 equatorial; S7 on C6 equatorial; C10 on C11 equatorial; C15 on C14 equatorial; C5 on C6 equatorial; C12 on C11 equatorial | 16.80

**NS(=O)(=O)[C@@H]1[C@H]2SCCC[C@H]2CC[C@@H]1C(=O)Nc1ccnc(Cl)n1**

1: H25-N1-S2-O3 47°; N1-S2-C5-C6 35°; C13-C14-C15-O16 -12°; C14-C15-N17-C18 160°; C15-N17-C18-C19 35°; S2 on C5 equatorial; S7 on C6 equatorial; C10 on C11 axial; C15 on C14 axial; C5 on C6 axial; C12 on C11 equatorial; hydrogen bond N1-H···N24 2.17 Å; hydrogen bond N17-H···O4 1.89 Å | 0.00
2: H25-N1-S2-O3 -26°; N1-S2-C5-C6 -79°; C13-C14-C15-O16 44°; C14-C15-N17-C18 -180°; C15-N17-C18-C19 3°; S2 on C5 equatorial; S7 on C6 equatorial; C10 on C11 axial; C15 on C14 axial; C5 on C6 axial; C12 on C11 equatorial; hydrogen bond N17-H···O4 1.87 Å | 11.42
3: H25-N1-S2-O3 -136°; N1-S2-C5-C6 163°; C13-C14-C15-O16 -45°; C14-C15-N17-C18 155°; C15-N17-C18-C19 28°; S2 on C5 equatorial; S7 on C6 equatorial; C10 on C11 axial; C15 on C14 axial; C5 on C6 axial; C12 on C11 equatorial | 17.51
4: H25-N1-S2-O3 -30°; N1-S2-C5-C6 84°; C13-C14-C15-O16 -31°; C14-C15-N17-C18 171°; C15-N17-C18-C19 3°; hydrogen bond N1-H···O16 2.22 Å | 25.92
5: H25-N1-S2-O3 -116°; N1-S2-C5-C6 -172°; C13-C14-C15-O16 -22°; C14-C15-N17-C18 172°; C15-N17-C18-C19 8° | 30.30

**N#C[C@@H](O)/C=C/C(=O)Cc1ccccc1**

1: C2-C3-O4-H17 68°; C2-C3-C5-C6 1°; C5-C6-C7-O8 2°; C6-C7-C9-C10 63°; C7-C9-C10-C11 -108° | 0.00
2: C2-C3-O4-H17 68°; C2-C3-C5-C6 0°; C5-C6-C7-O8 -176°; C6-C7-C9-C10 71°; C7-C9-C10-C11 52° | 2.62
3: C2-C3-O4-H17 60°; C2-C3-C5-C6 -132°; C5-C6-C7-O8 1°; C6-C7-C9-C10 58°; C7-C9-C10-C11 61° | 2.81
4: C2-C3-O4-H17 -56°; C2-C3-C5-C6 -122°; C5-C6-C7-O8 0°; C6-C7-C9-C10 67°; C7-C9-C10-C11 68° | 4.46

**C/N=C(/Cc1ccncc1)C(F)F**

1: N2-C3-C4-C5 -101°; C3-C4-C5-C6 66°; N2-C3-C11-F12 -62° | 0.00
2: N2-C3-C4-C5 103°; C3-C4-C5-C6 -64°; N2-C3-C11-F12 180° | 0.04
3: N2-C3-C4-C5 115°; C3-C4-C5-C6 -53°; N2-C3-C11-F12 64° | 3.61
4: N2-C3-C4-C5 -112°; C3-C4-C5-C6 57°; N2-C3-C11-F12 -69° | 3.66
5: N2-C3-C4-C5 -6°; C3-C4-C5-C6 -89°; N2-C3-C11-F12 -152° | 4.97